**Computed conformers (gas phase, atoms numbered as in the SMILES, hydrogens last, from a machine-learned potential, ±0.1 kcal/mol)**

**C=C[C@]12CCCO[C@H]1OCC2**

conformer	shape	energy above the lowest (kcal/mol)
1	C1-C2-C3-C4 -7°; C2 on C3 equatorial; C11 on C3 axial; O9 on C8 equatorial	0.00
2	C1-C2-C3-C4 107°; C2 on C3 axial; C11 on C3 equatorial; O9 on C8 axial	0.13
3	C1-C2-C3-C4 -115°; C2 on C3 equatorial; C11 on C3 axial; O9 on C8 equatorial	0.32
4	C1-C2-C3-C4 -109°; C2 on C3 axial; C11 on C3 equatorial; O9 on C8 axial	0.37
5	C1-C2-C3-C4 -10°	3.16

**C=C[C@]12CCCO[C@@H]1OCC2**

conformer	shape	energy above the lowest (kcal/mol)
1	C1-C2-C3-C4 -70°; C2 on C3 axial; C11 on C3 equatorial; O9 on C8 equatorial	0.00
2	C1-C2-C3-C4 136°	5.64

**C=C[C@]12CCOC[C@H]1CO[C@H]([Si](C)(C)C)[C@@H]2Cl**

conformer	shape	energy above the lowest (kcal/mol)
1	C1-C2-C3-C4 -23°; O10-C11-Si12-C13 -42°; C2 on C3 axial; C16 on C3 equatorial; C9 on C8 axial; C2 on C3 equatorial; C4 on C3 axial; C7 on C8 equatorial; Si12 on C11 equatorial; Cl17 on C16 axial	0.00
2	C1-C2-C3-C4 -13°; O10-C11-Si12-C13 -178°	6.32
3	C1-C2-C3-C4 125°; O10-C11-Si12-C13 76°	6.98
4	C1-C2-C3-C4 -98°; O10-C11-Si12-C13 -52°	7.76

**C=C[C@]12CCOC[C@@H]1CO[C@H]([Si](C)(C)C)[C@@H]2Cl**

conformer	shape	energy above the lowest (kcal/mol)
1	C1-C2-C3-C4 -9°; O10-C11-Si12-C13 -53°	0.00
2	C1-C2-C3-C4 -45°; O10-C11-Si12-C13 74°; C2 on C3 axial; C16 on C3 equatorial; C9 on C8 equatorial; C2 on C3 axial; C4 on C3 equatorial; C7 on C8 equatorial; Si12 on C11 axial; Cl17 on C16 equatorial	0.89
3	C1-C2-C3-C4 -153°; O10-C11-Si12-C13 -180°	2.36
4	C1-C2-C3-C4 112°; O10-C11-Si12-C13 127°; C2 on C3 axial; C16 on C3 equatorial; C9 on C8 equatorial; C2 on C3 axial; C4 on C3 equatorial; C7 on C8 equatorial; Si12 on C11 axial; Cl17 on C16 equatorial	3.28

**C=C[C@]12CN[C@H](C(N)=O)C[C@H]1CCO2**

conformer	shape	energy above the lowest (kcal/mol)
1	C1-C2-C3-C4 -126°; N5-C6-C7-N8 -21°; C6-C7-N8-H22 -7°; C2 on C3 axial; O14 on C3 equatorial; C7 on C6 equatorial; C12 on C11 axial	0.00
2	C1-C2-C3-C4 -122°; N5-C6-C7-N8 20°; C6-C7-N8-H22 173°; C2 on C3 axial; O14 on C3 equatorial; C7 on C6 equatorial; C12 on C11 axial	0.46
3	C1-C2-C3-C4 -1°; N5-C6-C7-N8 20°; C6-C7-N8-H22 174°; C2 on C3 axial; O14 on C3 equatorial; C7 on C6 equatorial; C12 on C11 axial	0.50
4	C1-C2-C3-C4 -120°; N5-C6-C7-N8 -12°; C6-C7-N8-H22 -179°	0.55
5	C1-C2-C3-C4 -127°; N5-C6-C7-N8 -5°; C6-C7-N8-H22 -3°	0.86

**C=C[C@]12CN[C@@H](C(N)=O)C[C@H]1CCO2**

conformer	shape	energy above the lowest (kcal/mol)
1	C1-C2-C3-C4 -110°; N5-C6-C7-N8 -20°; C6-C7-N8-H22 -175°; C2 on C3 equatorial; O14 on C3 axial; C7 on C6 equatorial; C12 on C11 equatorial	0.00
2	C1-C2-C3-C4 103°; N5-C6-C7-N8 -19°; C6-C7-N8-H22 -3°; C2 on C3 equatorial; O14 on C3 axial; C7 on C6 equatorial; C12 on C11 equatorial	1.63
3	C1-C2-C3-C4 20°; N5-C6-C7-N8 -19°; C6-C7-N8-H22 -175°; C2 on C3 equatorial; O14 on C3 axial; C7 on C6 equatorial; C12 on C11 equatorial	2.89